Geometry and vibrations, computed (isolated molecules, Å, at the energy minimum)

C=C[C@H]1C[C@H](OC)C(=O)O1, C7H10O3:

20
C=C[C@H]1C[C@H](OC)C(=O)O1
O -1.420 -0.191 -0.454
C -1.657 3.068 0.745
H 0.943 -1.977 0.807
C 0.638 -1.108 0.220
C 0.381 0.146 1.020
C -0.655 0.876 0.162
H 2.320 -2.744 -0.920
H -0.060 -0.110 1.984
H 1.112 -2.306 -2.146
O -1.142 -2.369 -0.906
H -2.312 3.683 1.344
H 1.282 0.732 1.178
H -1.060 3.562 -0.009
H 2.748 -1.609 -2.221
H -2.188 1.258 1.678
H -0.170 1.436 -0.638
C -0.724 -1.351 -0.435
C -1.581 1.752 0.928
O 1.592 -0.809 -0.776
C 1.953 -1.937 -1.559

Vibrational wavenumbers, cm⁻¹: 64, 82, 96, 124, 184, 250, 272, 308, 344, 373, 473, 502, 653, 681, 710, 757, 865, 885, 937, 955, 988, 1015, 1019, 1060, 1083, 1145, 1182, 1192, 1216, 1227, 1250, 1297, 1317, 1325, 1353, 1372, 1375, 1471, 1479, 1484, 1501, 1520, 1701, 1839, 3019, 3055, 3068, 3078, 3095, 3146, 3149, 3154, 3163, 3245
Zero-point energy: 431.2 kJ/mol
Entropy at 298.15 K (vibrations below 60 cm^-1 counted as 60): 411.8 J/(mol K)
Rotational constants (GHz): 2.686, 0.864, 0.733

C=C[C@H]1C[C@@H](S(C)(=O)=O)C(=O)O1, C7H10O4S:

22
C=C[C@H]1C[C@@H](S(C)(=O)=O)C(=O)O1
C 0.920 1.340 0.098
H -1.612 1.299 1.815
C -3.554 0.695 0.244
C -1.185 0.823 0.934
C 2.745 -0.788 -1.526
H -0.100 -0.370 2.396
H 2.713 0.256 -1.823
O 0.149 -0.935 -1.721
H -1.957 0.005 -0.953
O 1.318 -2.543 -0.238
H -3.858 1.166 1.170
H 2.849 -1.444 -2.387
S 1.206 -1.228 -0.796
O 1.787 1.986 -0.418
O -0.310 1.812 0.334
H 1.923 -0.216 1.197
H -4.333 0.413 -0.450
C 1.031 -0.096 0.586
H -0.725 -1.314 1.050
H 3.539 -0.973 -0.809
C -0.276 -0.361 1.324
C -2.271 0.472 -0.027

Vibrational wavenumbers, cm⁻¹: 50, 72, 86, 105, 161, 179, 199, 270, 280, 311, 340, 356, 413, 482, 493, 529, 613, 654, 722, 758, 772, 793, 854, 917, 958, 967, 986, 995, 1023, 1035, 1051, 1087, 1140, 1178, 1216, 1226, 1246, 1284, 1318, 1330, 1353, 1359, 1376, 1378, 1455, 1465, 1473, 1504, 1698, 1828, 3064, 3086, 3097, 3116, 3140, 3146, 3169, 3181, 3187, 3243
Zero-point energy: 447.2 kJ/mol
Entropy at 298.15 K (vibrations below 60 cm^-1 counted as 60): 452.4 J/(mol K)
Rotational constants (GHz): 1.350, 0.674, 0.551

C=C[C@H]1C[C@@H]([N+](=O)[O-])OC1=O, C6H7NO4:

18
C=C[C@H]1C[C@@H]([N+](=O)[O-])OC1=O
H -1.274 2.553 0.087
H -1.234 -1.434 0.531
C 0.837 -1.333 0.093
H 0.258 0.779 1.589
C 1.062 -2.596 0.447
C -1.010 -0.306 -1.239
H 2.052 -3.022 0.390
C -0.595 0.612 0.937
C -0.687 1.676 -0.157
C -0.524 -0.702 0.151
H -1.500 0.658 1.538
O -1.175 1.066 -1.301
H 0.261 -3.235 0.793
H 1.647 -0.710 -0.265
O -1.267 -1.002 -2.164
O 1.036 3.186 0.221
O 1.405 1.598 -1.220
N 0.710 2.210 -0.432

Vibrational wavenumbers, cm⁻¹: 37, 70, 76, 92, 221, 236, 305, 334, 385, 421, 503, 625, 661, 680, 697, 754, 826, 834, 881, 915, 952, 992, 1013, 1021, 1073, 1143, 1152, 1172, 1241, 1250, 1302, 1329, 1331, 1340, 1376, 1405, 1464, 1498, 1633, 1694, 1887, 3089, 3097, 3146, 3150, 3170, 3176, 3246
Zero-point energy: 352.3 kJ/mol
Entropy at 298.15 K (vibrations below 60 cm^-1 counted as 60): 415.8 J/(mol K)
Rotational constants (GHz): 1.727, 0.919, 0.770